Reaction thermochemistry, calculated (gas phase, 298.15 K, ±3 kJ/mol):

reaction: type, heat of reaction (kJ/mol), Gibbs energy of reaction (kJ/mol)
CC(O)(O)[Si](C)(C)C + CC1CO1 (methyloxirane) ⇌ C[Si](C)(C)C(O)(O)CC1CO1 + C (methane): reverse of the exchange of groups with methane, -16.0, -5.4
C[Si](C)(C)C(O)(O)CC(O)CO ⇌ C[Si](C)(C)C(O)(O)CC1CO1 + O (water): reverse of the opening of the epoxide with water, 90.9, 42.3
C[Si](C)(C)CC(O)(O)CO + Cl (hydrogen chloride) ⇌ C[Si](C)(C)CC(O)(O)CCl + O (water): reverse of the exchange of chlorine for hydroxyl, -12.2, -15.1
C[Si](C)(C)CC(O)=CCl + O (water) ⇌ C[Si](C)(C)CC(O)(O)CCl: reverse of the loss of water, -55.6, -5.3